Calculated conformers of O=C(O)c1nc(O)n[nH]1 (gas phase, atoms numbered as in the SMILES, hydrogens last, machine-learned potential, ±0.4 kJ/mol)

| conformer | shape | ΔE (kJ/mol) |
| --- | --- | --- |
| 1 | O1-C2-O3-H10 180°; O1-C2-C4-N5 -180°; N5-C6-O7-H11 180°; hydrogen bond O3-H···N5 2.21 Å | 0.00 |
| 2 | O1-C2-O3-H10 -180°; O1-C2-C4-N5 -180°; N5-C6-O7-H11 0°; hydrogen bond O3-H···N5 2.22 Å | 1.81 |
| 3 | O1-C2-O3-H10 0°; O1-C2-C4-N5 179°; N5-C6-O7-H11 0° | 5.02 |
| 4 | O1-C2-O3-H10 0°; O1-C2-C4-N5 180°; N5-C6-O7-H11 180° | 6.96 |
| 5 | O1-C2-O3-H10 0°; O1-C2-C4-N5 1°; N5-C6-O7-H11 0° | 10.79 |

12
O=C(O)c1nc(O)n[nH]1 conformer 1, 0.00 kJ/mol
O 0.8009 2.6393 0.7952
C -0.0834 1.9525 0.3645
O -1.2954 2.4098 0.0522
C 0.0824 0.5011 0.1301
N -0.8488 -0.3113 -0.3441
C -0.1990 -1.4944 -0.3664
O -0.8042 -2.6018 -0.7912
N 1.0559 -1.4698 0.0572
N 1.2111 -0.1634 0.3717
H -1.8244 1.6648 -0.2725
H -0.1712 -3.3238 -0.7321
H 2.0760 0.1970 0.7354

12
O=C(O)c1nc(O)n[nH]1 conformer 2, 1.81 kJ/mol
O 0.8948 1.8638 1.9594
C 0.6613 0.7284 1.6520
O 0.8319 -0.3111 2.4708
C 0.1516 0.3574 0.3143
N -0.1322 -0.8707 -0.0959
C -0.5529 -0.6521 -1.3640
O -0.9514 -1.6245 -2.1825
N -0.5488 0.6092 -1.7615
N -0.0894 1.2360 -0.6556
H 0.5769 -1.1155 1.9954
H -0.8788 -2.4540 -1.7029
H 0.0371 2.2331 -0.6294

12
O=C(O)c1nc(O)n[nH]1 conformer 3, 5.02 kJ/mol
O -0.8740 -1.3349 2.1354
C -0.5279 -0.2789 1.6671
O -0.4834 0.8730 2.3343
C -0.1031 -0.1511 0.2624
N 0.2867 0.9212 -0.4100
C 0.5383 0.4043 -1.6324
O 0.9657 1.1397 -2.6592
N 0.3365 -0.8978 -1.7688
N -0.0772 -1.2283 -0.5295
H -0.7792 0.6806 3.2335
H 1.0394 2.0451 -2.3445
H -0.3219 -2.1730 -0.2886

12
O=C(O)c1nc(O)n[nH]1 conformer 4, 6.96 kJ/mol
O -2.5202 0.6103 -0.6757
C -1.7227 0.5940 0.2292
O -1.9726 0.9941 1.4735
C -0.3420 0.1131 0.0410
N 0.6482 0.0373 0.9149
C 1.6419 -0.4673 0.1578
O 2.8479 -0.7019 0.6760
N 1.3442 -0.7091 -1.1126
N 0.0527 -0.3243 -1.1607
H -2.8923 1.2892 1.4874
H 3.4022 -1.0587 -0.0241
H -0.4875 -0.3767 -2.0067